Proton affinities, calculated (gas phase, 298.15 K, ±0.02 eV)

CS(=O)(=O)CNC(=O)OCBr:

| ion formed | atom | proton affinity (eV) |
| --- | --- | --- |
| CS(=O)(=O)CNC(=[OH+])OCBr | O | 8.757 |

CS(=O)(=O)CNC(=O)OCC(F)(F)F:

| ion formed | atom | proton affinity (eV) |
| --- | --- | --- |
| CS(=O)(=O)CNC(=[OH+])OCC(F)(F)F | O | 8.700 |

CS(=O)(=O)CNC(=O)OCC1CC1:

| ion formed | atom | proton affinity (eV) |
| --- | --- | --- |
| CS(=O)(=O)CNC(=[OH+])OCC1CC1 | O | 9.100 |

CS(=O)(=O)CNC(=O)OCCN:

| ion formed | atom | proton affinity (eV) |
| --- | --- | --- |
| CS(=O)(=O)CNC(=O)OCC[NH3+] | N | 10.112 |

CS(=O)(=O)CNC(=O)OCCO:

| ion formed | atom | proton affinity (eV) |
| --- | --- | --- |
| CS(=O)(=O)CNC(=[OH+])OCCO | O | 9.159 |
| CS(=O)(=O)CNC(=O)OCC[OH2+] | O | 9.075 |

CS(=O)(=O)CNC(=O)OCCl:

| ion formed | atom | proton affinity (eV) |
| --- | --- | --- |
| CS(=O)(=O)CNC(=[OH+])OCCl | O | 8.772 |

CS(=O)(=O)CNC(=O)OCO:

| ion formed | atom | proton affinity (eV) |
| --- | --- | --- |
| CS(=O)(=O)CNC(=[OH+])OCO | O | 8.883 |
| CS(=O)(=O)CNC(=O)OC[OH2+] | O | 8.468 |

CS(=O)(=O)CNC(=O)OCS:

| ion formed | atom | proton affinity (eV) |
| --- | --- | --- |
| CS(=O)(=O)CNC(=[OH+])OCS | O | 8.839 |
| CS(=O)(=O)CNC(=O)OC[SH2+] | S | 8.052 |